Calculated bond dissociation enthalpies (isolated molecules, 298.15 K, ±0.5 kcal/mol):

**OB(O)OCC(F)(F)F**

| bond | radicals formed | bond dissociation enthalpy (kcal/mol) |
| --- | --- | --- |
| B-O | [OH] (hydroxyl radical) + O[B]OCC(F)(F)F | 149.3 |
| B-O | O[B]O + [O]CC(F)(F)F | 137.5 |
| C-O | [O]B(O)O + [CH2]C(F)(F)F | 97.0 |
| C-C | [CH2]OB(O)O + F[C](F)F | 96.7 |
| C-F | OB(O)OC[C](F)F + [F] (fluorine atom) | 127.5 |
| O-H | [O]B(O)OCC(F)(F)F + [H] (hydrogen atom) | 120.7 |
| C-H | OB(O)O[CH]C(F)(F)F + [H] (hydrogen atom) | 98.3 |

**OB(O)OCC1CO1**

| bond | radicals formed | bond dissociation enthalpy (kcal/mol) |
| --- | --- | --- |
| B-O | [OH] (hydroxyl radical) + O[B]OCC1CO1 | 149.7 |
| B-O | O[B]O + [O]CC1CO1 | 136.7 |
| C-O | [O]B(O)O + [CH2]C1CO1 | 93.9 |
| C-C | [CH2]OB(O)O + [CH]1CO1 | 93.9 |
| O-H | [O]B(O)OCC1CO1 + [H] (hydrogen atom) | 118.9 |
| C-H | OB(O)O[CH]C1CO1 + [H] (hydrogen atom) | 94.8 |
| C-H | OB(O)OC[C]1CO1 + [H] (hydrogen atom) | 104.6 |
| C-H | OB(O)OCC1[CH]O1 + [H] (hydrogen atom) | 104.1 |

**OB(O)OCCCl**

| bond | radicals formed | bond dissociation enthalpy (kcal/mol) |
| --- | --- | --- |
| B-O | [OH] (hydroxyl radical) + O[B]OCCCl | 151.9 |
| B-O | O[B]O + [O]CCCl | 136.2 |
| C-O | [O]B(O)O + [CH2]CCl | 96.1 |
| C-C | [CH2]OB(O)O + [CH2]Cl | 86.7 |
| C-Cl | [CH2]COB(O)O + [Cl] (chlorine atom) | 85.0 |
| O-H | [O]B(O)OCCCl + [H] (hydrogen atom) | 120.1 |
| C-H | OB(O)O[CH]CCl + [H] (hydrogen atom) | 94.6 |
| C-H | OB(O)OC[CH]Cl + [H] (hydrogen atom) | 99.2 |

**OB(O)OCCF**

| bond | radicals formed | bond dissociation enthalpy (kcal/mol) |
| --- | --- | --- |
| B-O | [OH] (hydroxyl radical) + O[B]OCCF | 148.2 |
| B-O | O[B]O + [O]CCF | 136.7 |
| C-O | [O]B(O)O + [CH2]CF | 96.8 |
| C-C | [CH2]OB(O)O + [CH2]F | 89.6 |
| C-F | [CH2]COB(O)O + [F] (fluorine atom) | 112.7 |
| O-H | [O]B(O)OCCF + [H] (hydrogen atom) | 120.2 |
| C-H | OB(O)O[CH]CF + [H] (hydrogen atom) | 95.8 |
| C-H | OB(O)OC[CH]F + [H] (hydrogen atom) | 100.3 |

**OB(O)OCCc1ccccc1**

| bond | radicals formed | bond dissociation enthalpy (kcal/mol) |
| --- | --- | --- |
| B-O | [OH] (hydroxyl radical) + O[B]OCCc1ccccc1 | 149.3 |
| B-O | O[B]O + [O]CCc1ccccc1 | 136.4 |
| C-O | [O]B(O)O + [CH2]Cc1ccccc1 | 98.0 |
| C-C | [CH2]OB(O)O + [CH2]c1ccccc1 (benzyl radical) | 76.7 |
| C-C | [CH2]COB(O)O + [c]1ccccc1 (phenyl radical) | 104.0 |
| O-H | [O]B(O)OCCc1ccccc1 + [H] (hydrogen atom) | 119.5 |
| C-H | OB(O)O[CH]Cc1ccccc1 + [H] (hydrogen atom) | 97.4 |
| C-H | OB(O)OC[CH]c1ccccc1 + [H] (hydrogen atom) | 90.0 |
| C-H | OB(O)OCCc1[c]cccc1 + [H] (hydrogen atom) | 112.5 |
| C-H | OB(O)OCCc1c[c]ccc1 + [H] (hydrogen atom) | 112.5 |
| C-H | OB(O)OCCc1cc[c]cc1 + [H] (hydrogen atom) | 112.8 |

**OB(O)OCOC(F)(F)F**

| bond | radicals formed | bond dissociation enthalpy (kcal/mol) |
| --- | --- | --- |
| B-O | [OH] (hydroxyl radical) + O[B]OCOC(F)(F)F | 149.4 |
| B-O | O[B]O + [O]COC(F)(F)F | 135.0 |
| C-O | [O]B(O)O + [CH2]OC(F)(F)F | 100.4 |
| C-O | [CH2]OB(O)O + [O]C(F)(F)F | 99.8 |
| C-O | [O]COB(O)O + F[C](F)F | 101.2 |
| C-F | OB(O)OCO[C](F)F + [F] (fluorine atom) | 128.2 |
| O-H | [O]B(O)OCOC(F)(F)F + [H] (hydrogen atom) | 120.8 |
| C-H | OB(O)O[CH]OC(F)(F)F + [H] (hydrogen atom) | 99.6 |